Reaction enthalpies from bond strengths (calculated, gas phase, 298.15 K, bond dissociation enthalpies in kJ/mol, from a machine-learned potential, ±2 kJ/mol)

O=Cc1ncc(Br)cn1 + hydrogen fluoride (F) → Fc1ncc(Br)cn1 + formaldehyde (C=O)
Broken: C-C in O=Cc1ncc(Br)cn1 384.0, F-H in hydrogen fluoride (F) 570.3
Formed: C-F in Fc1ncc(Br)cn1 540.6, C-H in formaldehyde (C=O) 368.5
ΔH = 954.3 - 909.1 = 45.2 kJ/mol

O=Cc1ncc(C2CC2)cn1 + chlorine (ClCl) → hydrogen chloride (Cl) + O=Cc1ncc(C2(Cl)CC2)cn1
Broken: H-C in O=Cc1ncc(C2CC2)cn1 406.0, Cl-Cl in chlorine (ClCl) 242.0
Formed: H-Cl in hydrogen chloride (Cl) 431.1, C-Cl in O=Cc1ncc(C2(Cl)CC2)cn1 328.7
ΔH = 648.0 - 759.8 = -111.8 kJ/mol